C58 fullerenes with a closed shell (±0.17 eV), calculated

| cage | pairs of pentagons that share an edge | roundness (shortest over longest axis) | energy above the lowest C58 cage with a closed shell (eV) |
| --- | --- | --- | --- |
| C58 no. 1031 | 6 | 0.74 | 2.51 |
| C58 no. 707 | 7 | 0.74 | 3.07 |
| C58 no. 528 | 7 | 0.72 | 3.14 |
| C58 no. 553 | 7 | 0.74 | 3.15 |
| C58 no. 403 | 8 | 0.71 | 4.08 |
| C58 no. 284 | 8 | 0.68 | 4.10 |
| C58 no. 430 | 9 | 0.72 | 4.44 |
| C58 no. 140 | 12 | 0.62 | 7.74 |